Conformers (computed, gas phase, atoms numbered as in the SMILES, hydrogens last, ±0.4 kJ/mol):

O=C(O)NC(=S)NCCO

conformer	shape	ΔE (kJ/mol)
1	O1-C2-O3-H11 0°; O1-C2-N4-C5 0°; C2-N4-C5-S6 179°; N4-C5-N7-C8 178°; C5-N7-C8-C9 -87°; hydrogen bond N7-H···O1 1.90 Å	0.0
2	O1-C2-O3-H11 0°; O1-C2-N4-C5 0°; C2-N4-C5-S6 -179°; N4-C5-N7-C8 180°; C5-N7-C8-C9 85°; hydrogen bond N7-H···O1 1.89 Å	0.3
3	O1-C2-O3-H11 0°; O1-C2-N4-C5 0°; C2-N4-C5-S6 180°; N4-C5-N7-C8 -180°; C5-N7-C8-C9 -85°; hydrogen bond N7-H···O1 1.88 Å	5.5
4	O1-C2-O3-H11 0°; O1-C2-N4-C5 -1°; C2-N4-C5-S6 -179°; N4-C5-N7-C8 -180°; C5-N7-C8-C9 85°; hydrogen bond N7-H···O1 1.88 Å	8.0
5	O1-C2-O3-H11 0°; O1-C2-N4-C5 -1°; C2-N4-C5-S6 -178°; N4-C5-N7-C8 -179°; C5-N7-C8-C9 -162°; hydrogen bond N7-H···O1 1.88 Å	10.4

ON/C=C(/n1cccn1)C(F)(F)F

conformer	shape	ΔE (kJ/mol)
1	H14-O1-N2-C3 -121°; O1-N2-C3-C4 -153°; C3-C4-N5-C6 -180°; C3-C4-C10-F11 -119°	0.0
2	H14-O1-N2-C3 -122°; O1-N2-C3-C4 -153°; C3-C4-N5-C6 -70°; C3-C4-C10-F11 -99°	0.4
3	H14-O1-N2-C3 -111°; O1-N2-C3-C4 38°; C3-C4-N5-C6 131°; C3-C4-C10-F11 -86°	7.0
4	H14-O1-N2-C3 -107°; O1-N2-C3-C4 32°; C3-C4-N5-C6 -83°; C3-C4-C10-F11 -78°	9.2
5	H14-O1-N2-C3 -57°; O1-N2-C3-C4 -10°; C3-C4-N5-C6 -113°; C3-C4-C10-F11 -63°	19.8

CC(=O)C[P@H]CC(=O)O

conformer	shape	ΔE (kJ/mol)
1	C1-C2-C4-P5 -96°; C2-C4-P5-C6 -68°; C4-P5-C6-C7 -52°; P5-C6-C7-O8 -90°; C6-C7-O9-H18 -5°; hydrogen bond O9-H···O3 1.82 Å	0.0
2	C1-C2-C4-P5 -156°; C2-C4-P5-C6 72°; C4-P5-C6-C7 -46°; P5-C6-C7-O8 87°; C6-C7-O9-H18 172°	2.1
3	C1-C2-C4-P5 91°; C2-C4-P5-C6 44°; C4-P5-C6-C7 -71°; P5-C6-C7-O8 -20°; C6-C7-O9-H18 -180°	4.4
4	C1-C2-C4-P5 -92°; C2-C4-P5-C6 -69°; C4-P5-C6-C7 -52°; P5-C6-C7-O8 -18°; C6-C7-O9-H18 179°	8.3

NC(=O)c1nnc(F)c(B(O)O)n1

conformer	shape	ΔE (kJ/mol)
1	H14-N1-C2-O3 180°; N1-C2-C4-N5 0°; C7-C9-B10-O11 -179°; C9-B10-O11-H16 0°; C9-B10-O12-H17 -180°; hydrogen bond O11-H···N13 2.24 Å	0.0
2	H14-N1-C2-O3 -3°; N1-C2-C4-N5 177°; C7-C9-B10-O11 -177°; C9-B10-O11-H16 180°; C9-B10-O12-H17 180°	37.0

O=S(=O)(Nc1ncns1)c1ccc2ncnnc2c1

conformer	shape	ΔE (kJ/mol)
1	O1-S2-N4-C5 -45°; S2-N4-C5-N6 -155°; O1-S2-C10-C11 -170°	0.0
2	O1-S2-N4-C5 172°; S2-N4-C5-N6 153°; O1-S2-C10-C11 -160°	1.0
3	O1-S2-N4-C5 -48°; S2-N4-C5-N6 -7°; O1-S2-C10-C11 -160°	12.2
4	O1-S2-N4-C5 -178°; S2-N4-C5-N6 -10°; O1-S2-C10-C11 158°	12.2

O=C(Cc1ccc(F)cc1)NC[N+](=O)[O-]

conformer	shape	ΔE (kJ/mol)
1	O1-C2-C3-C4 -162°; C2-C3-C4-C5 -110°; O1-C2-N11-C12 14°; C2-N11-C12-N13 77°; N11-C12-N13-O14 3°	0.0
2	O1-C2-C3-C4 164°; C2-C3-C4-C5 -69°; O1-C2-N11-C12 -13°; C2-N11-C12-N13 -78°; N11-C12-N13-O14 -7°	0.0
3	O1-C2-C3-C4 156°; C2-C3-C4-C5 -68°; O1-C2-N11-C12 -13°; C2-N11-C12-N13 -78°; N11-C12-N13-O14 178°	0.1
4	O1-C2-C3-C4 171°; C2-C3-C4-C5 102°; O1-C2-N11-C12 -12°; C2-N11-C12-N13 -77°; N11-C12-N13-O14 -9°	0.3